Electron affinities of radicals, calculated (isolated molecules, 298.15 K, machine-learned potential, ±0.5 kcal/mol)

| radical | anion | electron affinity (kcal/mol) |
| --- | --- | --- |
| CN(CCN)C(=O)[CH]O | CN(CCN)C(=O)[CH-]O | 29.0 |
| CN(CCN)C(=O)C[O] | CN(CCN)C(=O)C[O-] | 61.3 |